# Computed isomers (gas phase, 298.15 K)

## C12H26N4O5SSi2 (±0.015 eV)

isomer,relative enthalpy (eV)
CSCOC[Si@@](C[Si](C)(C)C)(c1nonc1NNC(=O)O)[C@@H](C)O,0.000
CSCOC[Si@@](C[Si](C)(C)C)(c1nonc1NNC(=O)O)[C@H](C)O,0.019

## C14H24O (±0.011 eV)

isomer,relative enthalpy (eV)
C=C[C@@H](OC/C=C\C1CCC1)C(C)(C)C,0.095
C=C[C@@H](OC/C=C/C1CCC1)C(C)(C)C,0.000

## C6H10BF2NO2 (±0.01 eV)

isomer,relative enthalpy (eV)
C=C[C@@H](N/C=C\C(F)F)B(O)O,0.036
C=C[C@@H](N/C=C/C(F)F)B(O)O,0.000

## C8H5F3N6O2 (±0.04 eV)

isomer,relative enthalpy (eV)
Cc1nncc(/C=N/c2nnno2)c1OC(F)(F)F,3.843
O=C(Nc1nnc[nH]1)c1nccc(OC(F)(F)F)n1,0.000

## C16H22F2N2O2S (±0.014 eV)

isomer,relative enthalpy (eV)
CS(=O)(=O)c1ccc(C[C@@H]2CC[C@H]3C[C@@H](C(F)F)CC[C@@H]23)nn1,0.027
CS(=O)(=O)c1ccc(C[C@@H]2CC[C@@H]3C[C@@H](C(F)F)CC[C@H]32)nn1,0.072
CS(=O)(=O)c1ccc(C[C@@H]2CC[C@@H]3C[C@@H](C(F)F)CC[C@@H]32)nn1,0.021
CS(=O)(=O)c1ccc(C[C@@H]2CC[C@@H]3C[C@H](C(F)F)CC[C@H]32)nn1,0.000

## C4H8N2O (±0.007 eV)

isomer,relative enthalpy (eV)
CC(=O)N/C=C/N,0.143
CC(=O)N/C=C\N,0.000